Computed geometry and vibrations (gas phase, Å, at the energy minimum)

CO[C@@H]1[C@H](P(C)C)CCCN[C@H]1P(C)C, C11H25NOP2:

Frequencies (harmonic, cm-1): 40, 47, 55, 79, 85, 122, 135, 143, 166, 172, 190, 203, 216, 225, 229, 234, 243, 260, 270, 281, 290, 296, 331, 390, 405, 438, 475, 614, 643, 687, 692, 720, 723, 731, 763, 797, 826, 827, 842, 864, 865, 886, 895, 922, 933, 945, 963, 967, 975, 1021, 1055, 1081, 1096, 1138, 1155, 1172, 1185, 1203, 1214, 1221, 1255, 1287, 1303, 1311, 1313, 1326, 1328, 1341, 1355, 1376, 1384, 1394, 1398, 1416, 1464, 1465, 1469, 1470, 1476, 1476, 1480, 1482, 1484, 1489, 1493, 1501, 1502, 1510, 1514, 2977, 2994, 3002, 3007, 3018, 3020, 3021, 3023, 3024, 3032, 3036, 3054, 3065, 3077, 3087, 3107, 3107, 3108, 3111, 3122, 3133, 3135, 3139, 3144, 3515
Zero-point energy: 925.7 kJ/mol
Entropy at 298.15 K (vibrations below 60 cm^-1 counted as 60): 593.4 J/(mol K)
Rotational constants (GHz): 0.578, 0.375, 0.323

40
CO[C@@H]1[C@H](P(C)C)CCCN[C@H]1P(C)C C11H25NOP2
H -2.76 1.03 -0.24
H -0.98 2.09 0.58
H 1.06 2.61 1.89
C -0.75 -1.75 -1.37
H -0.43 3.06 -1.45
H 1.48 -3.48 -2.05
H 3.17 -3.20 -1.65
H -0.68 2.53 -3.13
C 1.26 1.61 2.28
C 2.14 -2.95 -1.38
H 1.96 -3.27 -0.35
H -0.57 -2.79 -1.08
C -0.17 2.30 -2.20
H 0.45 -1.27 0.36
H -1.32 2.66 2.92
H -3.56 -1.10 0.55
C -2.21 -1.41 -1.09
C 0.00 0.59 -0.57
H 0.94 1.14 -0.43
H 3.14 0.47 -0.16
C 0.32 -0.90 -0.66
H -1.02 1.60 4.31
C 3.12 -0.61 -0.26
N -2.30 0.53 0.52
P 1.93 -1.13 -1.57
H 2.90 -1.06 0.71
H -2.81 -2.31 -1.28
H -2.36 1.25 3.21
P -0.25 0.55 2.27
O -0.57 1.01 -1.81
H 1.60 1.70 3.32
C -1.34 1.63 3.27
H -1.92 -1.44 1.07
H 2.06 1.15 1.71
C -2.51 -0.90 0.32
H -2.55 -0.65 -1.79
H 4.12 -0.93 -0.57
H 0.91 2.34 -2.37
H -0.59 -1.70 -2.45
C -0.92 1.00 0.59

C#CC/C(CO)=N\O, C5H7NO2:

Frequencies (harmonic, cm-1): 51, 120, 126, 231, 251, 274, 306, 321, 386, 411, 506, 583, 640, 652, 668, 810, 894, 997, 1012, 1031, 1113, 1228, 1249, 1276, 1314, 1331, 1407, 1453, 1474, 1507, 1721, 2184, 3021, 3050, 3054, 3088, 3462, 3767, 3846
Zero-point energy: 303.9 kJ/mol
Entropy at 298.15 K (vibrations below 60 cm^-1 counted as 60): 386.3 J/(mol K)
Rotational constants (GHz): 2.631, 1.554, 0.989

15
C#CC/C(CO)=N\O C5H7NO2
H 1.71 0.50 -0.83
O -2.62 -0.15 -0.19
C 1.48 -1.25 0.32
H 1.58 0.78 0.88
H 1.93 -3.43 0.72
H -0.14 3.40 -0.57
O 0.33 2.58 -0.41
C -0.28 0.47 -0.10
H -2.56 0.80 -0.35
H -1.07 -1.39 -0.74
H -1.22 -1.08 0.99
C 1.19 0.16 0.07
N -0.71 1.64 -0.33
C 1.71 -2.41 0.54
C -1.31 -0.62 0.00

CCC(=O)c1cccc(NC(C)=O)c1, C11H13NO2:

Frequencies (harmonic, cm-1): 24, 29, 41, 80, 90, 104, 153, 195, 220, 246, 253, 305, 350, 396, 419, 486, 509, 534, 549, 612, 625, 648, 686, 701, 761, 793, 830, 867, 916, 936, 964, 1004, 1007, 1013, 1021, 1058, 1062, 1094, 1113, 1118, 1191, 1207, 1263, 1286, 1289, 1332, 1352, 1386, 1404, 1422, 1448, 1468, 1480, 1497, 1501, 1508, 1526, 1574, 1637, 1656, 1743, 1765, 3035, 3053, 3057, 3072, 3127, 3134, 3140, 3172, 3179, 3192, 3212, 3258, 3633
Zero-point energy: 580.2 kJ/mol
Entropy at 298.15 K (vibrations below 60 cm^-1 counted as 60): 498.9 J/(mol K)
Rotational constants (GHz): 1.852, 0.300, 0.259

27
CCC(=O)c1cccc(NC(C)=O)c1 C11H13NO2
C 0.26 0.18 -0.39
H 5.31 0.51 -0.60
C 4.86 1.37 -0.09
H -3.34 -1.81 -0.26
H -5.39 -1.17 -1.54
H -0.37 -0.86 3.25
C 1.06 -0.12 1.86
H -3.80 -0.18 0.13
C 1.29 0.26 0.53
H 2.56 0.98 -0.90
O -1.81 0.01 -2.22
O 3.84 0.62 1.94
C -4.41 -0.81 -1.85
H 5.60 1.82 0.56
H -4.05 -1.45 -2.66
C 3.71 0.88 0.76
H -2.21 -1.00 1.62
H -4.52 0.19 -2.26
C -1.23 -0.65 1.30
C -0.20 -0.57 2.23
N 2.53 0.73 0.07
C -1.00 -0.27 -0.02
H 1.86 -0.06 2.58
H 0.41 0.46 -1.43
H 4.54 2.08 -0.85
C -3.44 -0.81 -0.69
C -2.06 -0.33 -1.07

NN[C@@H]1CCS[C@@H]2S[C@@H]3C[C@@H](C(F)(F)F)C[C@]213, C10H15F3N2S2:

Frequencies (harmonic, cm-1): 61, 64, 92, 123, 150, 163, 187, 195, 238, 246, 272, 289, 299, 324, 356, 376, 396, 407, 443, 456, 508, 519, 554, 583, 604, 652, 674, 693, 701, 735, 787, 802, 826, 848, 876, 905, 922, 955, 972, 984, 1016, 1022, 1055, 1064, 1088, 1093, 1112, 1132, 1158, 1167, 1185, 1196, 1207, 1218, 1232, 1246, 1262, 1284, 1299, 1302, 1314, 1316, 1322, 1328, 1333, 1359, 1388, 1410, 1418, 1476, 1489, 1505, 1517, 1521, 1664, 3023, 3043, 3052, 3064, 3067, 3073, 3094, 3097, 3106, 3121, 3129, 3158, 3436, 3496, 3562
Zero-point energy: 672.6 kJ/mol
Entropy at 298.15 K (vibrations below 60 cm^-1 counted as 60): 516.1 J/(mol K)
Rotational constants (GHz): 0.674, 0.260, 0.246

32
NN[C@@H]1CCS[C@@H]2S[C@@H]3C[C@@H](C(F)(F)F)C[C@]213 C10H15F3N2S2
F -3.35 -2.13 0.93
C 0.60 1.81 1.54
C 1.65 1.05 2.34
F -2.02 -3.21 -0.38
H 0.34 -2.16 -0.79
H -0.32 1.83 2.12
F -3.63 -2.05 -1.21
H -1.17 -0.22 1.70
C 0.32 1.25 0.12
N 1.11 2.03 -0.82
N 0.66 1.89 -2.17
S 3.00 0.42 1.30
S 2.17 -0.86 -1.45
H 1.22 1.20 -2.65
H 2.09 1.79 -0.74
C 0.37 -1.11 -1.09
H 0.92 2.84 1.40
H -2.48 0.00 -0.26
C 1.94 -0.72 0.40
H 1.22 0.19 2.87
H 0.82 2.78 -2.62
H -0.71 1.48 -0.13
H 2.11 1.69 3.09
H 2.02 -1.73 0.82
C -0.79 -0.83 0.89
C 0.46 -0.30 0.19
H -1.05 0.18 -2.11
H -0.63 -1.84 1.27
H -1.35 -1.55 -2.37
C -1.81 -0.85 -0.31
C -2.70 -2.06 -0.25
C -1.00 -0.81 -1.66